Acidities, calculated (isolated molecules, 298.15 K, machine-learned potential, ±0.6 kcal/mol):

CC(=O)N1CCOC(F)C1:

| ion formed | atom | deprotonation enthalpy (kcal/mol) |
| --- | --- | --- |
| [CH2-]C(=O)N1CCOC(F)C1 | C | 370.0 |

CC(=O)N1CCOC(N(C)C)C1:

| ion formed | atom | deprotonation enthalpy (kcal/mol) |
| --- | --- | --- |
| [CH2-]C(=O)N1CCOC(N(C)C)C1 | C | 371.8 |

CC(=O)N1CCOC(O)C1:

| ion formed | atom | deprotonation enthalpy (kcal/mol) |
| --- | --- | --- |
| CC(=O)N1CCOC([O-])C1 | O | 354.1 |
| [CH2-]C(=O)N1CCOC(O)C1 | C | 367.2 |

CC(=O)N1CCOC(S(C)(=O)=O)C1:

| ion formed | atom | deprotonation enthalpy (kcal/mol) |
| --- | --- | --- |
| [CH2-]S(=O)(=O)C1CN(C(C)=O)CCO1 | C | 358.1 |
| CC(=O)N1CCO[C-](S(C)(=O)=O)C1 | C | 360.7 |
| [CH2-]C(=O)N1CCOC(S(C)(=O)=O)C1 | C | 364.4 |

CC(=O)N1CCOC(S)C1:

| ion formed | atom | deprotonation enthalpy (kcal/mol) |
| --- | --- | --- |
| CC(=O)N1CCOC([S-])C1 | S | 339.5 |
| [CH2-]C(=O)N1CCOC(S)C1 | C | 368.9 |

CC(=O)NC1CN(C(=O)O)CCO1:

| ion formed | atom | deprotonation enthalpy (kcal/mol) |
| --- | --- | --- |
| CC(=O)NC1CN(C(=O)[O-])CCO1 | O | 329.0 |
| CC(=O)[N-]C1CN(C(=O)O)CCO1 | N | 348.8 |
| [CH2-]C(=O)NC1CN(C(=O)O)CCO1 | C | 368.8 |

CC(=O)NC1CN(C(C)=O)CCO1:

| ion formed | atom | deprotonation enthalpy (kcal/mol) |
| --- | --- | --- |
| CC(=O)[N-]C1CN(C(C)=O)CCO1 | N | 345.4 |
| [CH2-]C(=O)NC1CN(C(C)=O)CCO1 | C | 364.9 |
| [CH2-]C(=O)N1CCOC(NC(C)=O)C1 | C | 366.8 |

CC(=O)NC1CN(C(C)C)CCO1:

| ion formed | atom | deprotonation enthalpy (kcal/mol) |
| --- | --- | --- |
| CC(=O)[N-]C1CN(C(C)C)CCO1 | N | 355.1 |
| [CH2-]C(=O)NC1CN(C(C)C)CCO1 | C | 373.9 |